# Conformers, computed (isolated molecules, atoms numbered as in the SMILES, hydrogens last, ±0.4 kJ/mol)

## C1CC[C@H]2CCCOS[C@H]2CC1

conformer	shape	energy above the lowest (kJ/mol)
1	differs in other angles	0.00
2	differs in other angles	8.70
3	differs in other angles	17.45
4	differs in other angles	18.69
5	differs in other angles	20.82

## C1CC[C@H]2CCCOS[C@@H]2CC1

conformer	shape	energy above the lowest (kJ/mol)
1	differs in other angles	0.00
2	differs in other angles	1.99
3	differs in other angles	5.98
4	differs in other angles	10.97
5	differs in other angles	14.64

## C1CC[C@H]2CCCS[C@]23CC[C@@H]3CC1

conformer	shape	energy above the lowest (kJ/mol)
1	C3 on C4 axial; C10 on C9 axial; C12 on C9 equatorial	0.00
2	differs in other angles	7.59
3	differs in other angles	22.06
4	C3 on C4 equatorial; C10 on C9 equatorial; C12 on C9 axial	29.92

## C1CC[C@H]2CCCS[C@@]23CC[C@H]3CC1

conformer	shape	energy above the lowest (kJ/mol)
1	C3 on C4 equatorial; C10 on C9 axial; C12 on C9 equatorial	0.00
2	C3 on C4 equatorial; C10 on C9 axial; C12 on C9 equatorial	8.77
3	differs in other angles	15.20
4	C3 on C4 equatorial; C10 on C9 axial; C12 on C9 equatorial	18.28

## C1CC[C@H]2CCCS[C@@H]2CNC1

conformer	shape	energy above the lowest (kJ/mol)
1	C3 on C4 equatorial; C10 on C9 equatorial	0.00
2	differs in other angles	9.21
3	differs in other angles	10.38
4	differs in other angles	12.31
5	differs in other angles	18.58

## C1CC[C@H]2CCCSC[C@H]2CC1

conformer	shape	energy above the lowest (kJ/mol)
1	differs in other angles	0.00
2	differs in other angles	6.79
3	differs in other angles	7.85
4	differs in other angles	13.77
5	differs in other angles	15.81